Acidities of CCOC(=O)C1NCC(NC)C(OC)N1, calculated (gas phase, 298.15 K, ±0.6 kcal/mol):

ion formed,atom,deprotonation enthalpy (kcal/mol)
CCOC(=O)C1[N-]C(OC)C(NC)CN1,N,369.0
CCOC(=O)[C-]1NCC(NC)C(OC)N1,C,372.0
CCOC(=O)C1[N-]CC(NC)C(OC)N1,N,375.0
CCOC(=O)C1NCC([N-]C)C(OC)N1,N,385.0